## Electron affinities of radicals, computed (isolated molecules, 298.15 K, machine-learned potential, ±0.5 kcal/mol)

| radical | anion | electron affinity (kcal/mol) |
| --- | --- | --- |
| [CH2]S(=O)C(=S)CS(C)=O | [CH2-]S(=O)C(=S)CS(C)=O | 61.5 |
| CSC(=S)[CH]C=O | CSC(=S)[CH-]C=O | 70.0 |
| [CH2]S(=O)(=O)C(=S)CS(C)=O | [CH2-]S(=O)(=O)C(=S)CS(C)=O | 74.6 |
| CS(=O)[CH]C(=S)S(C)(=O)=O | CS(=O)[CH-]C(=S)S(C)(=O)=O | 84.7 |
| CS(=O)[CH]C(=S)S(C)=O | CS(=O)[CH-]C(=S)S(C)=O | 85.2 |